**Calculated proton affinities (gas phase, 298.15 K, ±0.02 eV)**

**O=Cc1ccccc1N=Cc1ccsc1**

ion formed,atom,proton affinity (eV)
O=Cc1ccccc1[NH+]=Cc1ccsc1,N,10.130

**O=Cc1ccnnc1**

ion formed,atom,proton affinity (eV)
O=Cc1ccn[nH+]c1,N,9.246
O=Cc1cc[nH+]nc1,N,9.210
[OH+]=Cc1ccnnc1,O,7.845